## Isomers (calculated, gas phase, 298.15 K)

### C7H6O4 (±0.9 kJ/mol)

isomer: relative enthalpy (kJ/mol)
C#CCC(=O)/C=C(/O)C(=O)O: 3
C#CCC(=O)/C=C(\O)C(=O)O: 0

### C10H12O5S (±3 kJ/mol)

COC(=O)COc1cccc(S(C)(=O)=O)c1: 21
COC(=O)c1ccc(CO)cc1S(C)(=O)=O: 0

### C11H11F3S (±3 kJ/mol)

FC(F)(F)c1ccc([C@H]2CC[C@@H]2S)cc1: 22
C=CCSCc1ccc(C(F)(F)F)cc1: 18
CS/C=C\Cc1ccc(C(F)(F)F)cc1: 16
CSC/C=C/c1ccc(C(F)(F)F)cc1: 7
FC(F)(F)[C@H]1C=CCC[C@@H]1c1cccs1: 0

### C2H4N2O3 (±0.7 kJ/mol)

O=[N+]([O-])N/C=C/O: 12
O=[N+]([O-])N/C=C\O: 0

### C13H23NOS (±3 kJ/mol)

CC(C)(C)CC[C@H]1O[C@](C)(C#N)CCCS1: 49
CS[C@H]1CC[C@H]2[C@H](CCN[C@H]2C(C)=O)[C@@H]1C: 0

### C11H11N5S (±1.1 kJ/mol)

C(=C\c1ncnc2c1CCSC2)/c1nnc[nH]1: 9
C(=C/c1ncnc2c1CCSC2)/c1nnc[nH]1: 0

### C7H15NO2Si (±0.9 kJ/mol)

C[Si](C)(C)C[C@H](O)[C@@H](O)C#N: 2
C[Si](C)(C)C[C@H](O)[C@H](O)C#N: 0

### C7H9BrO (±0.8 kJ/mol)

C=C/C=C/OCC(=C)Br: 1
C=C/C=C\OCC(=C)Br: 0